# Bonds broken and formed, calculated (isolated molecules, 298.15 K, bond dissociation enthalpies in kJ/mol, machine-learned potential, ±1.9 kJ/mol)

C=COCC#N + C -> C=COC(C)C#N + [H][H]
Broken: C-H in C=COCC#N 375, C-H in C 438
Formed: C-C in C=COC(C)C#N 343, H-H in [H][H] 435
ΔH = 813 - 778 = 35 kJ/mol

C=COCC(C)=O + OO -> CC(=O)COC=CO + O
Broken: C-H in C=COCC(C)=O 474, O-O in OO 210
Formed: C-O in CC(=O)COC=CO 458, H-O in O 496
ΔH = 684 - 954 = -270 kJ/mol